Bond lengths and angles, calculated (gas phase, atoms numbered as in the SMILES, hydrogens last)

**C#CCNC(=O)[C@H](N)F**

| bond | length (Å) |
| --- | --- |
| C1#C2 | 1.204 |
| C2-C3 | 1.459 |
| C3-N4 | 1.453 |
| N4-C5 | 1.342 |
| C5=O6 | 1.220 |
| C5-C7 | 1.529 |
| C7-N8 | 1.406 |
| C7-F9 | 1.403 |

| angle | value (degrees) |
| --- | --- |
| C1-C2-C3 | 179.1 |
| C2-C3-N4 | 110.2 |
| C3-N4-C5 | 119.7 |
| N4-C5-O6 | 123.8 |
| N4-C5-C7 | 115.3 |
| O6-C5-C7 | 120.9 |
| C5-C7-N8 | 110.0 |
| C5-C7-F9 | 108.1 |
| N8-C7-F9 | 110.8 |

**C#CCNC(=O)[C@H](N)[S@](C)=O**

| bond | length (Å) |
| --- | --- |
| C1#C2 | 1.204 |
| C2-C3 | 1.460 |
| C3-N4 | 1.453 |
| N4-C5 | 1.344 |
| C5=O6 | 1.223 |
| C5-C7 | 1.528 |
| C7-N8 | 1.433 |
| C7-S9 | 1.850 |
| S9-C10 | 1.794 |
| S9=O11 | 1.494 |

| angle | value (degrees) |
| --- | --- |
| C1-C2-C3 | 179.2 |
| C2-C3-N4 | 110.6 |
| C3-N4-C5 | 119.5 |
| N4-C5-O6 | 124.3 |
| N4-C5-C7 | 115.2 |
| O6-C5-C7 | 120.5 |
| C5-C7-N8 | 111.1 |
| C5-C7-S9 | 111.6 |
| N8-C7-S9 | 107.8 |
| C7-S9-C10 | 97.2 |
| C7-S9-O11 | 107.1 |
| C10-S9-O11 | 107.1 |

**C#CCNC(=O)[C@H](N)SC**

| bond | length (Å) |
| --- | --- |
| C1#C2 | 1.205 |
| C2-C3 | 1.466 |
| C3-N4 | 1.448 |
| N4-C5 | 1.353 |
| C5=O6 | 1.218 |
| C5-C7 | 1.536 |
| C7-N8 | 1.440 |
| C7-S9 | 1.820 |
| S9-C10 | 1.801 |

| angle | value (degrees) |
| --- | --- |
| C1-C2-C3 | 178.5 |
| C2-C3-N4 | 112.3 |
| C3-N4-C5 | 120.5 |
| N4-C5-O6 | 123.8 |
| N4-C5-C7 | 115.3 |
| O6-C5-C7 | 120.8 |
| C5-C7-N8 | 108.4 |
| C5-C7-S9 | 112.9 |
| N8-C7-S9 | 112.0 |
| C7-S9-C10 | 98.6 |